Geometry, calculated (isolated molecules, Å, at the energy minimum)

**OCC[C@@H]1CCC=C1OC(F)(F)F, C8H11F3O2**

24
OCC[C@@H]1CCC=C1OC(F)(F)F
H -2.8996 -0.6633 -0.7496
H -2.1371 1.3447 0.3490
C 0.7111 2.5486 1.0359
C -1.5443 0.4573 0.5585
H 1.0130 0.5253 1.6614
H -0.2230 1.0569 -1.0673
C -0.1701 0.4885 -0.1339
F 0.7731 -2.9586 -2.2954
H -1.1605 -2.7595 -0.5664
H 1.4577 3.3378 -0.5783
H -1.3856 0.4084 1.6379
H -2.8228 -1.2991 0.8837
C 1.5298 -2.5745 -1.2687
C -1.0742 -1.7099 -0.3372
O 1.2901 -1.3029 -0.8945
O 0.6081 3.3489 -0.1336
H 1.9030 0.9663 0.2127
C 0.0198 -0.9623 -0.4608
H 1.5045 2.9208 1.6891
H -0.2345 2.6810 1.5597
C -2.2277 -0.8434 0.0931
F 1.3302 -3.4447 -0.2801
C 0.9427 1.0810 0.7217
F 2.7964 -2.6473 -1.6367

Rotational constants (GHz): 1.266, 0.454, 0.371

**SC1=CCC[C@@H]1Br, C5H7BrS**

14
SC1=CCC[C@@H]1Br
C -1.4875 -0.2482 0.1859
S 1.6427 2.2241 -0.5678
H 1.6737 -0.8056 -0.8181
C -0.4013 -1.2636 -0.2026
C -0.8185 1.0733 -0.0657
H -1.7621 -0.3321 1.2404
H -0.4053 -2.1681 0.3991
H 2.6124 1.7480 0.2257
H -0.5335 -1.5472 -1.2479
C 0.5033 0.9364 -0.2271
C 0.9148 -0.4959 -0.1082
H -1.3364 2.0212 -0.0614
H -2.3983 -0.3817 -0.3961
Br 1.7959 -0.7607 1.6438

Rotational constants (GHz): 1.798, 1.201, 0.797

**S[C@@H]1CCC=C1c1ccc(Cl)cc1, C11H11ClS**

24
S[C@@H]1CCC=C1c1ccc(Cl)cc1
H -0.0890 -2.1152 0.8849
C 1.6743 -0.4805 -0.7029
H -1.7927 -1.5102 2.4099
H -1.8839 -1.3397 -1.7098
H -3.3071 0.2531 1.9473
H 1.4492 -1.5346 -0.7688
H -1.7202 1.7388 0.4929
C -0.9120 -1.5426 0.4570
C 0.7163 0.4061 -0.2039
C -1.6605 0.6645 0.5955
C 1.0421 1.7677 -0.1568
H 2.5147 3.2823 -0.5559
C -2.8145 -0.1710 1.0730
H -2.7855 -2.3776 1.2296
H 3.6434 -0.7219 -1.5387
C 2.2700 2.2314 -0.6003
S -1.2265 -2.3638 -1.1534
C 3.1994 1.3245 -1.0971
H -3.5753 -0.2632 0.2926
C -0.5846 -0.0765 0.2793
C -2.1404 -1.5151 1.3754
C 2.9113 -0.0298 -1.1503
Cl 4.7384 1.8965 -1.6458
H 0.3331 2.4768 0.2463

Rotational constants (GHz): 1.572, 0.288, 0.254